Electron affinities of radicals, calculated (isolated molecules, 298.15 K, ±2 kJ/mol)

radical,anion,electron affinity (kJ/mol)
O=C[CH]Nc1cccc(C2CC2)c1,O=C[CH-]Nc1cccc(C2CC2)c1,149
O=CC[N]c1cccc(C2CC2)c1,O=CC[N-]c1cccc(C2CC2)c1,193